Calculated bond lengths and angles (gas phase, atoms numbered as in the SMILES, hydrogens last)

CO[C@]1(NC(C)=O)C[C@@H](SC)CC[C@H]1NN:

bond,length (Å)
C1-O2,1.419
O2-C3,1.424
C3-N4,1.448
N4-C5,1.366
C5-C6,1.509
C5=O7,1.218
C3-C8,1.532
C8-C9,1.532
C9-S10,1.823
S10-C11,1.800
C9-C12,1.526
C12-C13,1.521
C13-C14,1.519
C14-N15,1.462
N15-N16,1.425
C14-C3,1.539
C1-H17,1.086
C1-H18,1.089
C1-H19,1.089
N4-H20,1.009
C6-H21,1.085
C6-H22,1.088
C6-H23,1.090
C8-H24,1.086
C8-H25,1.093
C9-H26,1.092
C11-H27,1.087
C11-H28,1.089
C11-H29,1.088
C12-H30,1.090
C12-H31,1.095
C13-H32,1.092
C13-H33,1.091
C14-H34,1.101
N15-H35,1.012
N16-H36,1.010
N16-H37,1.017

angle,value (degrees)
C1-O2-C3,117.0
O2-C3-N4,112.4
O2-C3-C8,110.7
O2-C3-C14,102.5
N4-C3-C8,113.2
N4-C3-C14,107.1
C8-C3-C14,110.3
C3-N4-C5,128.2
N4-C5-C6,114.0
N4-C5-O7,124.2
C6-C5-O7,121.8
C3-C8-C9,115.1
C8-C9-S10,112.2
C8-C9-C12,110.9

C=CC1CC1:

bond,length (Å)
C1=C2,1.333
C2-C3,1.480
C3-C4,1.510
C4-C5,1.503
C5-C3,1.498
C1-H6,1.080
C1-H7,1.081
C2-H8,1.085
C3-H9,1.082
C4-H10,1.079
C4-H11,1.080
C5-H12,1.079
C5-H13,1.079

angle,value (degrees)
C1-C2-C3,125.7
C2-C3-C4,119.3
C2-C3-C5,121.6
C4-C3-C5,60.0
C3-C4-C5,59.6
C4-C5-C3,60.4

COC(=O)OCCc1ccc([C@H](C)Nc2cc(O)co2)c2c1CC2:

bond,length (Å)
C1-O2,1.431
O2-C3,1.332
C3=O4,1.204
C3-O5,1.330
O5-C6,1.438
C6-C7,1.520
C7-C8,1.501
C8:C9,1.402
C9:C10,1.396
C10:C11,1.400
C11-C12,1.508
C12-C13,1.523
C12-N14,1.456
N14-C15,1.377
C15:C16,1.362
C16:C17,1.436
C17-O18,1.360
C17:C19,1.351
C19:O20,1.385
C11:C21,1.385
C21:C22,1.389
C22-C23,1.519
C23-C24,1.573
C22:C8,1.386
O20:C15,1.347
C24-C21,1.516
C1-H25,1.087
C1-H26,1.086
C1-H27,1.084
C6-H28,1.087
C6-H29,1.088
C7-H30,1.092
C7-H31,1.090
C9-H32,1.084
C10-H33,1.084
C12-H34,1.098
C13-H35,1.088
C13-H36,1.089
C13-H37,1.091
N14-H38,1.009
C16-H39,1.076
O18-H40,0.958
C19-H41,1.071
C23-H42,1.089
C23-H43,1.090
C24-H44,1.088
C24-H45,1.089

angle,value (degrees)
C1-O2-C3,113.7
O2-C3-O4,125.6
O2-C3-O5,108.0
O4-C3-O5,126.4
C3-O5-C6,114.7
O5-C6-C7,111.9
C6-C7-C8,113.0
C7-C8-C9,122.0
C7-C8-C22,123.5
C9-C8-C22,114.5
C8-C9-C10,122.4
C9-C10-C11,122.3
C10-C11-C12,121.1
C10-C11-C21,114.9

CCO[C@H](C)O[C@@H](C)O[C@@](C)(c1nnon1)n1nnc(F)n1:

bond,length (Å)
C1-C2,1.509
C2-O3,1.419
O3-C4,1.410
C4-C5,1.508
C4-O6,1.400
O6-C7,1.411
C7-C8,1.504
C7-O9,1.426
O9-C10,1.385
C10-C11,1.515
C10-C12,1.509
C12:N13,1.382
N13:N14,1.251
N14:O15,1.399
O15:N16,1.353
C10-N17,1.486
N17:N18,1.319
N18:N19,1.314
N19:C20,1.336
C20-F21,1.302
C20:N22,1.317
N16:C12,1.296
N22:N17,1.329
C1-H23,1.089
C1-H24,1.088
C1-H25,1.088
C2-H26,1.096
C2-H27,1.094
C4-H28,1.101
C5-H29,1.088
C5-H30,1.088
C5-H31,1.088
C7-H32,1.091
C8-H33,1.088
C8-H34,1.085
C8-H35,1.088
C11-H36,1.086
C11-H37,1.086
C11-H38,1.086

angle,value (degrees)
C1-C2-O3,107.9
C2-O3-C4,113.4
O3-C4-C5,112.0
O3-C4-O6,108.4
C5-C4-O6,107.2
C4-O6-C7,114.5
O6-C7-C8,112.2
O6-C7-O9,107.0
C8-C7-O9,105.4
C7-O9-C10,119.6
O9-C10-C11,107.4
O9-C10-C12,113.8
O9-C10-N17,109.1
C11-C10-C12,110.4

N#CC/C=C\C(=O)OCCCl:

bond,length (Å)
N1#C2,1.156
C2-C3,1.464
C3-C4,1.504
C4=C5,1.336
C5-C6,1.477
C6=O7,1.209
C6-O8,1.344
O8-C9,1.432
C9-C10,1.508
C10-Cl11,1.782
C3-H12,1.092
C3-H13,1.086
C4-H14,1.083
C5-H15,1.080
C9-H16,1.086
C9-H17,1.089
C10-H18,1.086
C10-H19,1.085

angle,value (degrees)
N1-C2-C3,179.0
C2-C3-C4,110.8
C3-C4-C5,126.6
C4-C5-C6,124.7
C5-C6-O7,126.6
C5-C6-O8,110.0
O7-C6-O8,123.5
C6-O8-C9,115.5
O8-C9-C10,111.9
C9-C10-Cl11,111.3

C[Si](C)(C)C[C@H](Br)Cc1ccccc1:

bond,length (Å)
C1-Si2,1.866
Si2-C3,1.869
Si2-C4,1.870
Si2-C5,1.890
C5-C6,1.516
C6-Br7,1.970
C6-C8,1.527
C8-C9,1.506
C9:C10,1.396
C10:C11,1.390
C11:C12,1.391
C12:C13,1.390
C13:C14,1.391
C14:C9,1.394
C1-H15,1.089
C1-H16,1.091
C1-H17,1.092
C3-H18,1.091
C3-H19,1.091
C3-H20,1.092
C4-H21,1.091
C4-H22,1.091
C4-H23,1.092
C5-H24,1.097
C5-H25,1.095
C6-H26,1.089
C8-H27,1.090
C8-H28,1.091
C10-H29,1.083
C11-H30,1.081
C12-H31,1.081
C13-H32,1.081
C14-H33,1.082

angle,value (degrees)
C1-Si2-C3,110.5
C1-Si2-C4,108.7
C1-Si2-C5,112.2
C3-Si2-C4,109.9
C3-Si2-C5,109.1
C4-Si2-C5,106.4
Si2-C5-C6,117.9
C5-C6-Br7,110.2
C5-C6-C8,114.3
Br7-C6-C8,107.5
C6-C8-C9,111.0
C8-C9-C10,120.0
C8-C9-C14,121.3
C10-C9-C14,118.6